Computed bond dissociation enthalpies of OB(O)PCCF (isolated molecules, 298.15 K, ±0.4 kcal/mol)

bond: radicals formed; bond dissociation enthalpy (kcal/mol)
B-O: hydroxyl radical ([OH]) + O[B]PCCF; 146.5
B-P: O[B]O + FCC[PH]; 83.8
C-P: OB(O)[PH] + [CH2]CF; 73.1
C-C: [CH2]PB(O)O + [CH2]F; 87.2
C-F: [CH2]CPB(O)O + fluorine atom ([F]); 111.5
O-H: [O]B(O)PCCF + hydrogen atom ([H]); 101.7
P-H: OB(O)[P]CCF + hydrogen atom ([H]); 82.4
C-H: OB(O)P[CH]CF + hydrogen atom ([H]); 95.2
C-H: OB(O)PC[CH]F + hydrogen atom ([H]); 99.7